Calculated positions (Å), relaxed molecules. Atoms in no particular order

atom x y z
C1 1.011 2.562 0.990
C2 -1.728 -1.735 -0.577
H3 0.373 -3.011 -2.599
C4 -1.889 -2.865 0.411
C5 -0.448 -1.828 -1.338
H6 1.788 3.466 -0.785
H7 0.019 -0.633 1.345
H8 -2.551 -1.812 -1.288
O9 0.826 3.761 2.948
F10 -0.941 -2.777 1.386
H11 -1.809 -0.791 -0.047
C12 0.368 0.266 0.862
O13 1.620 4.773 1.205
H14 -1.816 -3.854 -0.035
C15 0.578 -0.965 -1.325
C16 1.238 1.400 -1.077
C17 0.709 0.239 -0.496
H18 1.522 1.388 -2.120
C19 1.390 2.565 -0.344
H20 0.248 1.461 2.654
H21 1.383 -1.140 -2.033
O22 -0.468 -2.934 -2.140
F23 -3.095 -2.756 1.024
N24 1.164 3.791 1.774
C25 0.507 1.429 1.608

Bonds of each atom but hydrogen, with their lengths:
C1: C19 1.387, N24 1.466, C25 1.386
C2: C4 1.510, C5 1.492, H8 1.090, H11 1.086
C4: C2 1.510, F10 1.363, H14 1.087, F23 1.357
C5: C2 1.492, C15 1.341, O22 1.366
O9: N24 1.222
F10: C4 1.363
C12: H7 1.079, C17 1.400, C25 1.389
O13: N24 1.223
C15: C5 1.341, C17 1.468, H21 1.086
C16: C17 1.402, H18 1.081, C19 1.385
C17: C12 1.400, C15 1.468, C16 1.402
C19: C1 1.387, H6 1.079, C16 1.385
O22: H3 0.961, C5 1.366
F23: C4 1.357
N24: C1 1.466, O9 1.222, O13 1.223
C25: C1 1.386, C12 1.389, H20 1.078

Double bonds: C5=C15, O13=N24
Aromatic bonds: C1:C19, C1:C25, C12:C17, C12:C25, C16:C17, C16:C19

SMILES: O=[N+]([O-])c1ccc(/C=C(/O)CC(F)F)cc1

Atoms in the order of the SMILES: O13, N24, O9, C1, C19, C16, C17, C15, C5, O22, C2, C4, F23, F10, C12, C25


atom x y z
Br1 -4.061 -1.111 2.409
H2 0.078 0.566 3.017
H3 -0.539 -2.025 -0.692
C4 -0.131 0.304 1.983
H5 -0.658 0.978 -2.672
H6 -1.639 0.849 -1.213
H7 -2.159 -0.151 3.744
C8 2.357 0.625 -1.522
C9 -0.655 1.128 -1.591
C10 0.422 -1.694 -1.088
C11 -1.453 -0.243 1.733
H12 0.435 -1.917 -2.157
H13 1.750 0.914 1.398
H14 2.552 1.687 -1.362
H15 3.171 0.062 -1.065
C16 0.813 0.494 1.040
C17 -2.346 -0.408 2.713
H18 2.386 0.440 -2.597
H19 -0.516 2.192 -1.400
Si20 0.711 0.129 -0.795
H21 1.198 -2.292 -0.610
H22 -1.719 -0.525 0.722

Bonds of each atom but hydrogen, with their lengths:
Br1: C17 1.878
C4: H2 1.087, C11 1.452, C16 1.348
C8: H14 1.092, H15 1.090, H18 1.091, Si20 1.867
C9: H5 1.091, H6 1.090, H19 1.090, Si20 1.870
C10: H3 1.091, H12 1.092, Si20 1.869, H21 1.090
C11: C4 1.452, C17 1.336, H22 1.083
C16: C4 1.348, H13 1.087, Si20 1.874
C17: Br1 1.878, H7 1.079, C11 1.336
Si20: C8 1.867, C9 1.870, C10 1.869, C16 1.874

Double bonds: C4=C16, C11=C17

SMILES: C[Si](C)(C)/C=C\C=C\Br

Atoms in the order of the SMILES: C8, Si20, C9, C10, C16, C4, C11, C17, Br1


atom x y z
C1 -1.186 1.614 -1.822
H2 -1.064 -3.577 1.363
H3 3.036 -2.664 0.620
C4 -0.870 1.430 1.789
H5 -1.618 -1.154 1.307
C6 1.713 -0.961 0.753
H7 2.502 -0.247 0.566
C8 0.074 0.919 0.992
O9 -3.308 1.721 -2.859
C10 1.014 -3.224 1.010
H11 -1.120 2.482 1.754
C12 0.882 1.844 0.118
C13 -2.130 1.438 -2.916
H14 -1.559 2.013 -0.891
C15 -0.298 -2.832 1.207
H16 0.397 0.833 -2.980
H17 -1.401 0.816 2.502
H18 0.391 2.816 0.044
O19 1.130 1.325 -1.189
C20 -0.594 -1.475 1.182
C21 0.090 1.248 -2.027
F22 1.309 -4.533 1.032
C23 2.027 -2.314 0.779
C24 0.405 -0.521 0.974
H25 1.876 1.991 0.534
H26 -1.700 1.012 -3.843

Bonds of each atom but hydrogen, with their lengths:
C1: C13 1.456, H14 1.079, C21 1.343
C4: C8 1.337, H11 1.082, H17 1.080
C6: H7 1.080, C23 1.389, C24 1.398
C8: C4 1.337, C12 1.507, C24 1.478
O9: C13 1.213
C10: C15 1.383, F22 1.342, C23 1.381
C12: C8 1.507, H18 1.091, O19 1.428, H25 1.088
C13: C1 1.456, O9 1.213, H26 1.107
C15: H2 1.080, C10 1.383, C20 1.389
O19: C12 1.428, C21 1.338
C20: H5 1.080, C15 1.389, C24 1.397
C21: C1 1.343, H16 1.084, O19 1.338
F22: C10 1.342
C23: H3 1.080, C6 1.389, C10 1.381
C24: C6 1.398, C8 1.478, C20 1.397

Double bonds: C1=C21, C4=C8, O9=C13
Aromatic bonds: C6:C23, C6:C24, C10:C15, C10:C23, C15:C20, C20:C24

SMILES: C=C(CO/C=C/C=O)c1ccc(F)cc1

Atoms in the order of the SMILES: C4, C8, C12, O19, C21, C1, C13, O9, C24, C20, C15, C10, F22, C23, C6


atom x y z
O1 3.555 -1.827 -1.677
H2 1.250 -1.585 -1.031
O3 -0.952 -0.499 -0.309
H4 -2.437 0.196 1.655
H5 -2.389 1.972 1.561
H6 -0.560 0.933 -2.657
H7 -2.142 -1.494 -1.579
O8 3.839 0.297 -1.328
H9 -1.758 -0.155 -3.551
H10 1.877 1.385 -0.500
N11 3.157 -0.717 -1.345
H12 1.289 -0.844 2.189
P13 -0.145 1.068 1.759
C14 -1.243 0.100 -2.639
C15 -1.956 1.095 2.038
H16 -2.139 1.172 3.110
H17 0.164 -0.553 3.512
C18 -1.474 -0.646 -1.560
C19 1.242 0.509 -0.538
H20 -0.407 -1.358 2.034
C21 0.257 -0.590 2.426
H22 -0.621 1.523 -0.555
C23 1.761 -0.642 -0.946
C24 -0.164 0.655 -0.068

Bonds of each atom but hydrogen, with their lengths:
O1: N11 1.225
O3: C18 1.363, C24 1.418
O8: N11 1.222
N11: O1 1.225, O8 1.222, C23 1.454
P13: C15 1.833, C21 1.832, C24 1.873
C14: H6 1.077, H9 1.078, C18 1.332
C15: H4 1.089, H5 1.088, P13 1.833, H16 1.090
C18: O3 1.363, H7 1.080, C14 1.332
C19: H10 1.083, C23 1.327, C24 1.490
C21: H12 1.089, P13 1.832, H17 1.091, H20 1.088
C23: H2 1.076, N11 1.454, C19 1.327
C24: O3 1.418, P13 1.873, C19 1.490, H22 1.095

Double bonds: O8=N11, C14=C18, C19=C23

SMILES: C=CO[C@H](/C=C/[N+](=O)[O-])P(C)C

Atoms in the order of the SMILES: C14, C18, O3, C24, C19, C23, N11, O8, O1, P13, C21, C15